## Enthalpies of isomers, computed (isolated molecules, 298.15 K)

### C6H9NO (±0.008 eV)

| isomer | relative enthalpy (eV) |
| --- | --- |
| C=CC/C(C=C)=N/O | 0.041 |
| C=CC/C(C=C)=N\O | 0.000 |

### C12H22N2 (±0.01 eV)

| isomer | relative enthalpy (eV) |
| --- | --- |
| C1CC[C@@H]2CCN[C@@H]3NCC[C@@]23CC1 | 0.157 |
| C1CC[C@@H]2CCN[C@H]3NCC[C@]23CC1 | 0.535 |
| C1CC[C@@H]2CCN[C@@H]3NCC[C@]23CC1 | 0.000 |
| C1CC[C@@H]2CCN[C@H]3NCC[C@@]23CC1 | 0.075 |

### C19H22N2O (±0.014 eV)

| isomer | relative enthalpy (eV) |
| --- | --- |
| C(=N/[C@@H]1CCC[C@H](OCc2cccnc2)C1)/c1ccccc1 | 0.169 |
| C(=N\[C@@H]1CCC[C@@H](OCc2cccnc2)C1)/c1ccccc1 | 0.133 |
| C(=N/[C@@H]1CCC[C@@H](OCc2cccnc2)C1)/c1ccccc1 | 0.196 |
| C(=N\[C@@H]1CCC[C@H](OCc2cccnc2)C1)/c1ccccc1 | 0.000 |

### C8H12ClNO (±0.009 eV)

| isomer | relative enthalpy (eV) |
| --- | --- |
| CC(C)[C@@H]1CO[C@H](C#N)[C@H]1Cl | 0.037 |
| CC(C)[C@@H]1CO[C@H](C#N)[C@@H]1Cl | 0.090 |
| CC(C)[C@@H]1CO[C@@H](C#N)[C@@H]1Cl | 0.000 |
| CC(C)[C@@H]1CO[C@@H](C#N)[C@H]1Cl | 0.076 |

### C9HF3N8O4 (±0.015 eV)

| isomer | relative enthalpy (eV) |
| --- | --- |
| C#CO/N=C(\Oc1nnon1)c1nc2nnoc2nc1C(F)(F)F | 0.000 |
| C#CO/N=C(/Oc1nnon1)c1nc2nnoc2nc1C(F)(F)F | 0.063 |

### C8H10O2 (±0.02 eV)

| isomer | relative enthalpy (eV) |
| --- | --- |
| C=C/C=C(/C(=O)O)C1CC1 | 0.903 |
| CO[C@@H](O)c1ccccc1 | 0.000 |
| COC[C@@H]1C=CC=CC1=O | 1.002 |
| C#CCCOCOCC#C | 4.075 |
| CC#CCC(O)(O)C#CC | 2.722 |
| CC#C/C=C(\O)CC(C)=O | 1.438 |
| C=CCC#CCOC(C)=O | 1.733 |
| C#CC[C@@H](O)[C@H](O)CC#C | 3.134 |
| CC[C@@H]1O[C@H]1c1ccco1 | 1.374 |
| C#C[C@@H]1COC(=O)[C@H]1CC | 1.044 |
| C#C[C@@H]1C[C@@H](C(C)=O)CO1 | 1.879 |
| C=C(C)C(=C=O)CC(C)=O | 0.862 |